Calculated positions (Å), relaxed molecules. Atoms in no particular order

| atom | x (Å) | y (Å) | z (Å) |
| --- | --- | --- | --- |
| H1 | -0.835 | -1.658 | -2.148 |
| H2 | -0.542 | -3.032 | -1.076 |
| C3 | 0.468 | 0.534 | 0.305 |
| C4 | 1.822 | 0.883 | 0.630 |
| H5 | 3.200 | 2.431 | 1.107 |
| H6 | -3.241 | -0.525 | -0.601 |
| H7 | -2.362 | 0.554 | 0.479 |
| H8 | 1.806 | -1.318 | 0.737 |
| H9 | -0.237 | 1.313 | 0.079 |
| H10 | 1.497 | 2.923 | 1.254 |
| H11 | -2.824 | -2.443 | 0.919 |
| C12 | -2.257 | -0.119 | -0.371 |
| H13 | -1.921 | 0.456 | -1.233 |
| C14 | -1.830 | -2.057 | 1.145 |
| H15 | -1.175 | -2.892 | 1.381 |
| F16 | 3.041 | 2.283 | -1.540 |
| O17 | 2.692 | 0.044 | 0.900 |
| C18 | 2.267 | 2.979 | -0.705 |
| F19 | 2.764 | 4.219 | -0.634 |
| C20 | -1.208 | -2.196 | -1.277 |
| F21 | 1.056 | 3.074 | -1.270 |
| O22 | 0.936 | -1.754 | 0.536 |
| C23 | 0.083 | -0.777 | 0.269 |
| C24 | 2.211 | 2.350 | 0.665 |
| H25 | -2.198 | -2.587 | -1.513 |
| H26 | -1.905 | -1.416 | 2.024 |
| C27 | -1.305 | -1.269 | -0.061 |

Bonds of each atom but hydrogen, with their lengths:
C3: C4 1.436, H9 1.075, C23 1.367
C4: C3 1.436, O17 1.238, C24 1.518
C12: H6 1.089, H7 1.089, H13 1.089, C27 1.525
C14: H11 1.090, H15 1.087, H26 1.090, C27 1.533
F16: C18 1.334
O17: C4 1.238
C18: F16 1.334, F19 1.338, F21 1.340, C24 1.509
F19: C18 1.338
C20: H1 1.090, H2 1.088, H25 1.090, C27 1.532
F21: C18 1.340
O22: H8 0.994, C23 1.324
C23: C3 1.367, O22 1.324, C27 1.509
C24: C4 1.518, H5 1.086, H10 1.089, C18 1.509
C27: C12 1.525, C14 1.533, C20 1.532, C23 1.509

Double bonds: C3=C23, C4=O17

SMILES: CC(C)(C)/C(O)=C/C(=O)CC(F)(F)F

Atoms in the order of the SMILES: C20, C27, C12, C14, C23, O22, C3, C4, O17, C24, C18, F19, F16, F21


| atom | x (Å) | y (Å) | z (Å) |
| --- | --- | --- | --- |
| C1 | -2.018 | 0.497 | -1.488 |
| H2 | -2.178 | -1.698 | -2.033 |
| H3 | 0.628 | -3.745 | 0.800 |
| C4 | -1.317 | 0.605 | -0.113 |
| H5 | -0.555 | -0.999 | -2.155 |
| H6 | -0.868 | -1.654 | 2.532 |
| H7 | 2.682 | 2.122 | -2.067 |
| H8 | -3.100 | 0.527 | -1.367 |
| H9 | -1.734 | 1.215 | -2.255 |
| C10 | -1.271 | -0.965 | -0.092 |
| C11 | 1.874 | 2.148 | 1.224 |
| H12 | 0.938 | -1.862 | 2.438 |
| H13 | 0.870 | -1.399 | -0.004 |
| C14 | -1.504 | -0.952 | -1.619 |
| C15 | 0.811 | 1.439 | -1.244 |
| H16 | 2.291 | 2.431 | 2.178 |
| C17 | 2.093 | 1.975 | -1.173 |
| C18 | -0.015 | -1.947 | 1.938 |
| H19 | -1.177 | -3.531 | 0.899 |
| C20 | -0.201 | -3.072 | 0.957 |
| C21 | 0.599 | 1.610 | 1.132 |
| H22 | 0.020 | 1.469 | 2.035 |
| C23 | -0.071 | -1.658 | 0.465 |
| C24 | 0.042 | 1.244 | -0.097 |
| H25 | -1.916 | 1.043 | 0.684 |
| H26 | 0.416 | 1.174 | -2.215 |
| C27 | 2.616 | 2.324 | 0.062 |
| Cl28 | 4.212 | 2.992 | 0.160 |
| H29 | -2.168 | -1.328 | 0.416 |

Bonds of each atom but hydrogen, with their lengths:
C1: C4 1.547, H8 1.089, H9 1.088, C14 1.543
C4: C1 1.547, C10 1.571, C24 1.502, H25 1.089
C10: C4 1.571, C14 1.545, C23 1.493, H29 1.093
C11: H16 1.079, C21 1.387, C27 1.390
C14: C1 1.543, H2 1.087, H5 1.091, C10 1.545
C15: C17 1.391, C24 1.395, H26 1.081
C17: H7 1.081, C15 1.391, C27 1.386
C18: H6 1.080, H12 1.080, C20 1.504, C23 1.502
C20: H3 1.079, C18 1.504, H19 1.080, C23 1.503
C21: C11 1.387, H22 1.082, C24 1.398
C23: C10 1.493, H13 1.083, C18 1.502, C20 1.503
C24: C4 1.502, C15 1.395, C21 1.398
C27: C11 1.390, C17 1.386, Cl28 1.733
Cl28: C27 1.733

Aromatic bonds: C11:C21, C11:C27, C15:C17, C15:C24, C17:C27, C21:C24

SMILES: Clc1ccc([C@H]2CC[C@H]2C2CC2)cc1

Atoms in the order of the SMILES: Cl28, C27, C17, C15, C24, C4, C1, C14, C10, C23, C20, C18, C21, C11